# Bond strengths, computed (gas phase, 298.15 K, from a machine-learned potential, ±0.5 kcal/mol)

## C#CC1C=CCCC1S(C)=O

bond  radicals formed                              bond dissociation enthalpy (kcal/mol)
C-C   [C]#C + CS(=O)C1[CH]C=CCC1                   105.2
C-S   C#CC1[CH]CCC=C1 + C[S]=O                     53.9
C-S   C#CC1C=CCCC1[S]=O + methyl radical, [CH3]    53.4
C-H   [C]#CC1C=CCCC1S(C)=O + hydrogen atom, [H]    133.1
C-H   C#C[C]1C=CCCC1S(C)=O + hydrogen atom, [H]    74.4
C-H   C#CC1[C]=CCCC1S(C)=O + hydrogen atom, [H]    110.7
C-H   C#CC1C=[C]CCC1S(C)=O + hydrogen atom, [H]    109.6
C-H   C#CC1C=C[CH]CC1S(C)=O + hydrogen atom, [H]   84.7
C-H   C#CC1C=CC[CH]C1S(C)=O + hydrogen atom, [H]   96.4
C-H   C#CC1C=CCC[C]1S(C)=O + hydrogen atom, [H]    96.2
C-H   C#CC1C=CCCC1S([CH2])=O + hydrogen atom, [H]  100.1

## C#CC1CC=CCC1

bond  radicals formed                       bond dissociation enthalpy (kcal/mol)
C-C   [C]#C + [CH]1CC=CCC1                  124.3
C-H   [C]#CC1CC=CCC1 + hydrogen atom, [H]   133.1
C-H   C#C[C]1CC=CCC1 + hydrogen atom, [H]   87.3
C-H   C#CC1[CH]C=CCC1 + hydrogen atom, [H]  85.2
C-H   C#CC1C[C]=CCC1 + hydrogen atom, [H]   109.5
C-H   C#CC1CC=[C]CC1 + hydrogen atom, [H]   109.7
C-H   C#CC1C[CH]C=CC1 + hydrogen atom, [H]  84.0
C-H   C#CC1[CH]CC=CC1 + hydrogen atom, [H]  99.8

## C#CC1CCC=CC1Oc1ccccc1

bond  radicals formed                                 bond dissociation enthalpy (kcal/mol)
C-C   [C]#C + [CH]1CCC=CC1Oc1ccccc1                   125.0
C-O   C#CC1[CH]C=CCC1 + phenoxy radical, [O]c1ccccc1  52.9
C-O   C#CC1CCC=CC1[O] + phenyl radical, [c]1ccccc1    101.1
C-H   [C]#CC1CCC=CC1Oc1ccccc1 + hydrogen atom, [H]    133.2
C-H   C#C[C]1CCC=CC1Oc1ccccc1 + hydrogen atom, [H]    88.2
C-H   C#CC1[CH]CC=CC1Oc1ccccc1 + hydrogen atom, [H]   101.4
C-H   C#CC1C[CH]C=CC1Oc1ccccc1 + hydrogen atom, [H]   85.3
C-H   C#CC1CC[C]=CC1Oc1ccccc1 + hydrogen atom, [H]    109.5
C-H   C#CC1CCC=[C]C1Oc1ccccc1 + hydrogen atom, [H]    111.0
C-H   C#CC1CCC=C[C]1Oc1ccccc1 + hydrogen atom, [H]    82.9
C-H   C#CC1CCC=CC1Oc1[c]cccc1 + hydrogen atom, [H]    112.1
C-H   C#CC1CCC=CC1Oc1c[c]ccc1 + hydrogen atom, [H]    112.4
C-H   C#CC1CCC=CC1Oc1cc[c]cc1 + hydrogen atom, [H]    113.6

## C#CCC1C=CCCC1CCl

bond  radicals formed                           bond dissociation enthalpy (kcal/mol)
C-C   [C]#C + [CH2]C1C=CCCC1CCl                 125.9
C-C   C#C[CH2] + ClCC1[CH]C=CCC1                63.0
C-C   C#CCC1[CH]CCC=C1 + [CH2]Cl                88.2
C-Cl  C#CCC1C=CCCC1[CH2] + chlorine atom, [Cl]  85.0
C-H   [C]#CCC1C=CCCC1CCl + hydrogen atom, [H]   133.1
C-H   C#C[CH]C1C=CCCC1CCl + hydrogen atom, [H]  89.1
C-H   C#CC[C]1C=CCCC1CCl + hydrogen atom, [H]   83.3
C-H   C#CCC1[C]=CCCC1CCl + hydrogen atom, [H]   109.8
C-H   C#CCC1C=[C]CCC1CCl + hydrogen atom, [H]   109.6
C-H   C#CCC1C=C[CH]CC1CCl + hydrogen atom, [H]  85.0
C-H   C#CCC1C=CC[CH]C1CCl + hydrogen atom, [H]  99.4
C-H   C#CCC1C=CCC[C]1CCl + hydrogen atom, [H]   95.9
C-H   C#CCC1C=CCCC1[CH]Cl + hydrogen atom, [H]  97.4

## C#CCC1C=CCCC1N(C)C

bond  radicals formed                              bond dissociation enthalpy (kcal/mol)
C-C   [C]#C + [CH2]C1C=CCCC1N(C)C                  126.3
C-C   C#C[CH2] + CN(C)C1[CH]C=CCC1                 63.4
C-N   C#CCC1[CH]CCC=C1 + C[N]C                     78.4
C-N   C#CCC1C=CCCC1[N]C + methyl radical, [CH3]    76.5
C-H   [C]#CCC1C=CCCC1N(C)C + hydrogen atom, [H]    132.9
C-H   C#C[CH]C1C=CCCC1N(C)C + hydrogen atom, [H]   89.8
C-H   C#CC[C]1C=CCCC1N(C)C + hydrogen atom, [H]    83.7
C-H   C#CCC1[C]=CCCC1N(C)C + hydrogen atom, [H]    109.7
C-H   C#CCC1C=[C]CCC1N(C)C + hydrogen atom, [H]    109.6
C-H   C#CCC1C=C[CH]CC1N(C)C + hydrogen atom, [H]   84.1
C-H   C#CCC1C=CC[CH]C1N(C)C + hydrogen atom, [H]   99.0
C-H   C#CCC1C=CCC[C]1N(C)C + hydrogen atom, [H]    92.7
C-H   C#CCC1C=CCCC1N([CH2])C + hydrogen atom, [H]  91.2

## C#CCC1C=CCCC1S(C)=O

bond  radicals formed                               bond dissociation enthalpy (kcal/mol)
C-C   [C]#C + [CH2]C1C=CCCC1S(C)=O                  126.4
C-C   C#C[CH2] + CS(=O)C1[CH]C=CCC1                 61.2
C-S   C#CCC1[CH]CCC=C1 + C[S]=O                     53.9
C-S   C#CCC1C=CCCC1[S]=O + methyl radical, [CH3]    54.1
C-H   [C]#CCC1C=CCCC1S(C)=O + hydrogen atom, [H]    133.5
C-H   C#C[CH]C1C=CCCC1S(C)=O + hydrogen atom, [H]   90.0
C-H   C#CC[C]1C=CCCC1S(C)=O + hydrogen atom, [H]    82.6
C-H   C#CCC1[C]=CCCC1S(C)=O + hydrogen atom, [H]    109.9
C-H   C#CCC1C=[C]CCC1S(C)=O + hydrogen atom, [H]    110.7
C-H   C#CCC1C=C[CH]CC1S(C)=O + hydrogen atom, [H]   85.3
C-H   C#CCC1C=CC[CH]C1S(C)=O + hydrogen atom, [H]   98.6
C-H   C#CCC1C=CCC[C]1S(C)=O + hydrogen atom, [H]    95.8
C-H   C#CCC1C=CCCC1S([CH2])=O + hydrogen atom, [H]  100.4

## C#CCC1C=CCCC1c1ccc(N)cc1

bond  radicals formed                                   bond dissociation enthalpy (kcal/mol)
C-C   [C]#C + [CH2]C1C=CCCC1c1ccc(N)cc1                 126.3
C-C   C#C[CH2] + Nc1ccc(C2[CH]C=CCC2)cc1                63.9
C-C   C#CCC1[CH]CCC=C1 + Nc1cc[c]cc1                    103.6
C-N   C#CCC1C=CCCC1c1cc[c]cc1 + amino radical, [NH2]    103.9
C-H   [C]#CCC1C=CCCC1c1ccc(N)cc1 + hydrogen atom, [H]   133.0
C-H   C#C[CH]C1C=CCCC1c1ccc(N)cc1 + hydrogen atom, [H]  90.1
C-H   C#CC[C]1C=CCCC1c1ccc(N)cc1 + hydrogen atom, [H]   83.3
C-H   C#CCC1[C]=CCCC1c1ccc(N)cc1 + hydrogen atom, [H]   109.4
C-H   C#CCC1C=[C]CCC1c1ccc(N)cc1 + hydrogen atom, [H]   109.5
C-H   C#CCC1C=C[CH]CC1c1ccc(N)cc1 + hydrogen atom, [H]  83.8
C-H   C#CCC1C=CC[CH]C1c1ccc(N)cc1 + hydrogen atom, [H]  98.6
C-H   C#CCC1C=CCC[C]1c1ccc(N)cc1 + hydrogen atom, [H]   88.1
C-H   C#CCC1C=CCCC1c1[c]cc(N)cc1 + hydrogen atom, [H]   111.7
C-H   C#CCC1C=CCCC1c1c[c]c(N)cc1 + hydrogen atom, [H]   112.9
N-H   C#CCC1C=CCCC1c1ccc([NH])cc1 + hydrogen atom, [H]  90.0

## C#CCC1CCC=CC1C(=O)O

bond  radicals formed                              bond dissociation enthalpy (kcal/mol)
C-C   [C]#C + [CH2]C1CCC=CC1C(=O)O                 126.4
C-C   C#C[CH2] + O=C(O)C1[CH]CCC=C1                79.9
C-C   C#CCC1[CH]C=CCC1 + O=[C]O                    76.9
C-O   C#CCC1CCC=CC1[C]=O + hydroxyl radical, [OH]  109.1
C-H   [C]#CCC1CCC=CC1C(=O)O + hydrogen atom, [H]   134.0
C-H   C#C[CH]C1CCC=CC1C(=O)O + hydrogen atom, [H]  90.1
C-H   C#CC[C]1CCC=CC1C(=O)O + hydrogen atom, [H]   98.3
C-H   C#CCC1[CH]CC=CC1C(=O)O + hydrogen atom, [H]  100.3
C-H   C#CCC1C[CH]C=CC1C(=O)O + hydrogen atom, [H]  84.6
C-H   C#CCC1CC[C]=CC1C(=O)O + hydrogen atom, [H]   109.5
C-H   C#CCC1CCC=[C]C1C(=O)O + hydrogen atom, [H]   111.4
C-H   C#CCC1CCC=C[C]1C(=O)O + hydrogen atom, [H]   79.0
O-H   C#CCC1CCC=CC1C([O])=O + hydrogen atom, [H]   109.8